## Geometry and vibrations (calculated, gas phase, Å, at the energy minimum)

### CC(C)(C)[C@H]1CC[C@]2([Si](C)(C)C[N+](=O)[O-])SCC[C@H]2[C@H]1Br, C15H28BrNO2SSi

Frequencies (harmonic, cm-1): 29, 53, 62, 71, 80, 84, 105, 117, 124, 155, 159, 172, 182, 188, 204, 218, 221, 226, 234, 239, 241, 267, 273, 286, 300, 315, 321, 352, 366, 383, 431, 439, 473, 480, 488, 522, 552, 562, 587, 617, 662, 684, 702, 706, 716, 722, 769, 784, 785, 814, 833, 839, 847, 855, 863, 882, 922, 941, 946, 954, 961, 972, 999, 1006, 1019, 1034, 1045, 1074, 1094, 1101, 1124, 1161, 1165, 1194, 1204, 1212, 1224, 1230, 1254, 1261, 1270, 1285, 1286, 1292, 1295, 1309, 1321, 1332, 1352, 1361, 1376, 1396, 1400, 1402, 1406, 1408, 1432, 1442, 1461, 1467, 1473, 1476, 1486, 1491, 1495, 1496, 1499, 1502, 1512, 1514, 1518, 1528, 1590, 2944, 2963, 3010, 3022, 3027, 3030, 3032, 3038, 3058, 3061, 3067, 3076, 3094, 3101, 3103, 3103, 3106, 3109, 3111, 3112, 3113, 3117, 3119, 3131, 3136, 3141, 3151, 3178
Zero-point energy: 11.336 eV
Entropy at 298.15 K (vibrations below 60 cm^-1 counted as 60): 683.8 J/(mol K)
Rotational constants (GHz): 0.330, 0.159, 0.149

49
CC(C)(C)[C@H]1CC[C@]2([Si](C)(C)C[N+](=O)[O-])SCC[C@H]2[C@H]1Br C15H28BrNO2SSi
C -0.2051 -1.6634 0.0638
H 1.8118 1.7791 -0.0529
O 0.1894 5.0995 0.2001
C -0.0918 -3.4757 -2.2276
C 0.4964 -2.0818 -2.4487
H 1.6964 -2.7276 -4.1299
H -1.9332 1.5839 -1.0379
C 0.1579 3.4147 1.7951
C 0.3627 -0.5371 3.7182
H 0.0110 -0.3213 -3.6385
C 1.8437 -2.2541 -3.1586
S 1.3326 0.7895 2.9016
C 1.5906 0.7200 0.1001
H -0.4893 -2.3351 2.8424
H 2.5149 -2.8858 -2.5740
H 0.5377 -4.0680 -1.5597
N -0.4030 4.6256 1.1592
H -2.7543 2.5582 2.3939
H -0.1507 -4.0044 -3.1795
H -1.4485 -0.8850 2.5704
Si -0.7841 1.8580 1.1678
H 0.1466 0.6328 -1.5080
C -0.4251 -1.2847 -3.3749
O -1.4631 5.0522 1.6019
H -0.5975 2.7435 -1.1495
Br -2.0740 -1.1451 -0.2725
H 1.6870 -1.8538 -0.7120
C -0.4320 -1.2673 2.6282
H -0.2828 -0.1014 4.4767
C 0.7667 -1.3818 -1.0877
H -2.8898 0.8375 2.0090
H -2.1028 3.2079 -0.3735
C -2.2055 1.6151 2.3451
H 0.0174 3.5279 2.8655
H -1.8649 1.3768 3.3529
H 2.3385 -1.2983 -3.3299
H 1.0735 -1.1997 4.2061
H -0.5685 -1.8435 -4.3011
H -1.0976 -3.4316 -1.8104
C 1.0560 0.1153 -1.2039
H 1.2163 3.3973 1.5530
C 0.5808 0.5078 1.2341
H 1.3068 -1.4470 1.4528
C -1.4064 2.3779 -0.5159
H -0.2921 -2.7341 0.2303
H 1.7901 0.2851 -1.9920
H -1.4025 -1.1099 -2.9328
C 0.3064 -1.0028 1.3294
H 2.5335 0.2350 0.3741

### CC(C)(C)[C@H]1CC[C@]23OCOC[C@H]2C[C@H](B(O)O)C[C@H]3N1, C15H28BNO4

Frequencies (harmonic, cm-1): 39, 44, 46, 74, 89, 133, 149, 160, 195, 208, 226, 244, 258, 271, 279, 294, 317, 319, 342, 359, 369, 386, 410, 423, 430, 438, 460, 470, 490, 516, 520, 530, 549, 570, 586, 594, 612, 690, 706, 767, 778, 783, 822, 861, 891, 898, 909, 927, 948, 952, 958, 960, 980, 984, 1001, 1012, 1020, 1024, 1034, 1039, 1054, 1064, 1079, 1086, 1112, 1119, 1142, 1145, 1158, 1169, 1177, 1187, 1204, 1217, 1233, 1246, 1260, 1271, 1276, 1280, 1294, 1299, 1319, 1327, 1334, 1344, 1356, 1366, 1379, 1382, 1385, 1395, 1398, 1399, 1402, 1404, 1421, 1426, 1428, 1441, 1480, 1488, 1490, 1494, 1497, 1502, 1503, 1510, 1512, 1515, 1522, 1529, 1532, 2980, 2983, 2990, 3000, 3007, 3011, 3022, 3024, 3027, 3029, 3031, 3033, 3042, 3069, 3080, 3090, 3093, 3094, 3099, 3102, 3103, 3109, 3112, 3132, 3142, 3493, 3886, 3896
Zero-point energy: 11.876 eV
Entropy at 298.15 K (vibrations below 60 cm^-1 counted as 60): 595.8 J/(mol K)
Rotational constants (GHz): 0.443, 0.234, 0.178

49
CC(C)(C)[C@H]1CC[C@]23OCOC[C@H]2C[C@H](B(O)O)C[C@H]3N1 C15H28BNO4
H 2.2096 -2.5430 0.4759
H 0.8820 -3.6269 -1.1816
B -3.6977 -1.0032 -0.8611
H -3.7169 -1.6052 1.2085
C 2.7122 3.2610 -0.8665
H 0.1731 4.2023 -0.7633
H -2.6332 0.6694 1.1781
C -2.0533 -2.6400 0.3595
H 1.7306 -2.7566 2.1901
C 1.3677 -2.6351 1.1745
H 1.5060 2.4619 2.2699
H 1.7180 -1.6282 -1.3817
H -1.3037 0.3064 -0.8755
C -0.8246 -2.4354 -0.5310
C 2.2588 2.6526 1.5046
H -1.7093 -2.9365 1.3516
C 0.9081 1.5845 -0.3668
O 0.6248 -3.7777 0.8619
H 2.9716 1.8274 1.5048
H 2.3117 3.3239 -1.8804
H 0.3054 0.9091 1.4543
C -0.8997 0.0371 0.1085
H 2.7983 3.5539 1.7983
C 0.6044 3.9940 0.2177
H -2.6245 -3.4927 -0.0240
H 2.5273 0.7029 -1.5094
H 2.4427 0.1598 0.1623
C 1.6239 2.8588 0.1288
O 0.5953 -1.4654 1.1619
C -0.0118 -1.1971 -0.1161
H -1.6766 -0.5285 2.0227
H -0.2055 3.7357 0.8961
C 1.8406 0.4197 -0.7115
C 0.0739 -3.6664 -0.4438
H 0.3819 1.8641 -1.2896
O -4.0798 -1.9327 -1.7843
C 1.0424 -0.8039 -1.1555
H 0.5105 -0.5795 -2.0848
H 3.1090 4.2421 -0.6029
C -2.9267 -1.3877 0.4781
H 3.5443 2.5578 -0.8705
C -2.0645 -0.2533 1.0387
H 1.0864 4.9056 0.5741
O -4.0669 0.2725 -1.1667
H -0.4983 -4.5772 -0.6117
H -1.1399 -2.3018 -1.5718
N -0.1352 1.1821 0.5813
H -3.8114 -2.8182 -1.5421
H -3.7811 0.9074 -0.5097

### CC(C)(C)[C@H]1CC[C@]23OCOC[C@@H]2C[C@@H](B(O)O)C[C@@H]3N1, C15H28BNO4

Frequencies (harmonic, cm-1): 24, 48, 57, 71, 75, 118, 158, 174, 188, 214, 229, 249, 253, 272, 293, 304, 319, 336, 342, 359, 379, 385, 400, 413, 438, 441, 458, 462, 490, 506, 513, 516, 536, 548, 559, 625, 637, 677, 690, 720, 774, 787, 815, 861, 880, 907, 929, 947, 950, 953, 960, 970, 977, 982, 984, 1008, 1020, 1031, 1040, 1046, 1052, 1065, 1074, 1090, 1110, 1115, 1136, 1142, 1146, 1180, 1184, 1198, 1209, 1224, 1234, 1246, 1261, 1263, 1270, 1288, 1292, 1301, 1324, 1333, 1341, 1345, 1354, 1357, 1372, 1385, 1392, 1397, 1399, 1402, 1405, 1414, 1418, 1427, 1432, 1439, 1480, 1487, 1490, 1492, 1497, 1506, 1506, 1513, 1513, 1516, 1523, 1530, 1534, 2986, 2990, 2993, 3004, 3005, 3008, 3022, 3025, 3030, 3039, 3044, 3051, 3055, 3064, 3090, 3091, 3096, 3098, 3100, 3102, 3108, 3109, 3110, 3131, 3142, 3513, 3848, 3891
Zero-point energy: 11.880 eV
Entropy at 298.15 K (vibrations below 60 cm^-1 counted as 60): 597.1 J/(mol K)
Rotational constants (GHz): 0.460, 0.226, 0.176

49
CC(C)(C)[C@H]1CC[C@]23OCOC[C@@H]2C[C@@H](B(O)O)C[C@@H]3N1 C15H28BNO4
H -3.0568 1.3023 4.0659
H 0.7828 -3.5175 -1.3936
H -1.5132 0.4488 4.0441
H -2.2066 -2.0604 -2.8106
C 0.1543 -0.8413 -0.8855
H -1.3607 -1.3706 2.1759
O 2.9560 2.2780 -2.1994
C -3.3069 1.5515 1.3115
O -0.3151 -2.7142 -2.9574
C -2.0450 1.3982 2.1619
C -1.3355 -2.1611 -2.1713
O -1.0363 -0.8766 -1.6974
H 1.9862 1.9040 0.1090
H -3.6899 0.5883 0.9723
B 3.2945 0.9635 -2.1048
C -0.9396 0.6172 1.4184
H 0.8094 -1.5043 1.0510
C -1.5118 2.7860 2.5168
C 0.8986 -2.8093 -2.2229
H 1.3246 -0.8009 -2.6313
H -4.0900 2.0281 1.9027
H 3.4071 -1.7881 -1.6416
H -2.9343 -0.2629 3.2691
H -0.3172 -2.6046 0.3077
H 3.2534 2.6602 -3.0284
C -2.4069 0.6719 3.4575
H -0.6614 2.7077 3.1973
C -1.2372 -0.8712 1.2146
H 3.8538 0.2287 -0.1680
H -0.0489 0.6868 2.0532
H 4.1775 -0.5100 -3.0439
H -1.5546 -2.8354 -1.3339
C 2.6311 -1.3154 -1.0295
H -1.4486 1.2849 -0.4231
C 1.8113 0.8325 0.0239
N -0.6163 1.2882 0.1551
H -2.2866 3.3730 3.0128
H -2.1693 -0.9899 0.6585
H 1.6429 -3.2085 -2.9101
H 2.6234 -1.8696 -0.0880
H -3.1315 2.1824 0.4399
C 0.4377 0.6396 -0.6214
H 0.4509 1.1339 -1.5968
C 1.2866 -1.4272 -1.7315
H -1.1841 3.3147 1.6246
H 1.8083 0.4293 1.0380
O 3.9704 0.4165 -3.1626
C 2.9431 0.1692 -0.7784
C -0.0998 -1.5462 0.4496